## Bond lengths and angles (calculated, isolated molecules, atoms numbered as in the SMILES, hydrogens last)

### C#CCC/N=C(/CCOC)OC

bond	length (Å)
C1#C2	1.206
C2-C3	1.461
C3-C4	1.525
C4-N5	1.454
N5=C6	1.266
C6-C7	1.498
C7-C8	1.511
C8-O9	1.413
O9-C10	1.408
C6-O11	1.361
O11-C12	1.422

angle	value (degrees)
C1-C2-C3	178.1
C2-C3-C4	111.8
C3-C4-N5	108.9
C4-N5-C6	117.4
N5-C6-C7	121.3
N5-C6-O11	120.2
C7-C6-O11	118.5
C6-C7-C8	112.4
C7-C8-O9	106.9
C8-O9-C10	111.2
C6-O11-C12	119.4

### C#CCC/N=C(\CCc1ccccc1)OC

bond	length (Å)
C1#C2	1.206
C2-C3	1.460
C3-C4	1.530
C4-N5	1.446
N5=C6	1.265
C6-C7	1.503
C7-C8	1.537
C8-C9	1.505
C9:C10	1.394
C10:C11	1.392
C11:C12	1.390
C12:C13	1.392
C13:C14	1.390
C6-O15	1.355
O15-C16	1.425
C14:C9	1.396

angle	value (degrees)
C1-C2-C3	178.2
C2-C3-C4	111.7
C3-C4-N5	108.7
C4-N5-C6	121.4
N5-C6-C7	130.9
N5-C6-O15	119.9
C7-C6-O15	109.1
C6-C7-C8	111.5
C7-C8-C9	112.2
C8-C9-C10	120.8
C8-C9-C14	120.6
C10-C9-C14	118.6
C9-C10-C11	120.8
C10-C11-C12	120.1

### C#CCC/N=C(/CN(C)C)OC

bond	length (Å)
C1#C2	1.206
C2-C3	1.461
C3-C4	1.525
C4-N5	1.455
N5=C6	1.268
C6-C7	1.504
C7-N8	1.458
N8-C9	1.452
N8-C10	1.455
C6-O11	1.356
O11-C12	1.428

angle	value (degrees)
C1-C2-C3	178.1
C2-C3-C4	111.9
C3-C4-N5	108.9
C4-N5-C6	117.1
N5-C6-C7	119.9
N5-C6-O11	120.6
C7-C6-O11	119.5
C6-C7-N8	112.0
C7-N8-C9	109.7
C7-N8-C10	110.9
C9-N8-C10	110.2
C6-O11-C12	119.2

### C#CCC/N=C(\CN(C)C)OC

bond	length (Å)
C1#C2	1.206
C2-C3	1.462
C3-C4	1.530
C4-N5	1.449
N5=C6	1.266
C6-C7	1.511
C7-N8	1.456
N8-C9	1.453
N8-C10	1.451
C6-O11	1.351
O11-C12	1.425

angle	value (degrees)
C1-C2-C3	178.5
C2-C3-C4	112.1
C3-C4-N5	109.6
C4-N5-C6	119.2
N5-C6-C7	128.9
N5-C6-O11	120.6
C7-C6-O11	110.5
C6-C7-N8	111.9
C7-N8-C9	111.0
C7-N8-C10	109.5
C9-N8-C10	110.3
C6-O11-C12	115.4

### C#CCC/N=C(/CO)OC

bond	length (Å)
C1#C2	1.205
C2-C3	1.460
C3-C4	1.531
C4-N5	1.453
N5=C6	1.265
C6-C7	1.509
C7-O8	1.396
C6-O9	1.352
O9-C10	1.425

angle	value (degrees)
C1-C2-C3	178.5
C2-C3-C4	111.7
C3-C4-N5	110.0
C4-N5-C6	119.0
N5-C6-C7	118.3
N5-C6-O9	122.2
C7-C6-O9	119.5
C6-C7-O8	110.6
C6-O9-C10	118.7

### C#CCC/N=C(/COC(F)(F)F)OC

bond	length (Å)
C1#C2	1.206
C2-C3	1.462
C3-C4	1.531
C4-N5	1.452
N5=C6	1.265
C6-C7	1.506
C7-O8	1.437
O8-C9	1.342
C9-F10	1.334
C9-F11	1.321
C9-F12	1.336
C6-O13	1.353
O13-C14	1.427

angle	value (degrees)
C1-C2-C3	179.4
C2-C3-C4	112.4
C3-C4-N5	108.8
C4-N5-C6	118.5
N5-C6-C7	117.9
N5-C6-O13	123.5
C7-C6-O13	118.6
C6-C7-O8	113.3
C7-O8-C9	115.7
O8-C9-F10	112.8
O8-C9-F11	107.9
O8-C9-F12	112.4
F10-C9-F11	108.5
F10-C9-F12	106.8